Conformers (computed, gas phase, atoms numbered as in the SMILES, hydrogens last, from a machine-learned potential, ±0.004 eV)

CC(=O)CC[C@@H](O)[C@H](O)CC#N:

conformer	shape	relative energy (eV)
1	C1-C2-C4-C5 -173°; C2-C4-C5-C6 65°; C4-C5-C6-O7 -82°; C5-C6-O7-H21 22°; C5-C6-C8-O9 -76°; hydrogen bond O7-H···O3 1.83 Å; hydrogen bond O9-H···O7 2.22 Å	0.000
2	C1-C2-C4-C5 -168°; C2-C4-C5-C6 -69°; C4-C5-C6-O7 90°; C5-C6-O7-H21 -44°; C5-C6-C8-O9 61°; hydrogen bond O7-H···O3 1.84 Å	0.019
3	C1-C2-C4-C5 174°; C2-C4-C5-C6 -82°; C4-C5-C6-O7 51°; C5-C6-O7-H21 43°; C5-C6-C8-O9 -59°; hydrogen bond O7-H···O3 2.14 Å	0.047
4	C1-C2-C4-C5 175°; C2-C4-C5-C6 83°; C4-C5-C6-O7 -49°; C5-C6-O7-H21 -35°; C5-C6-C8-O9 -177°; hydrogen bond O7-H···O3 1.99 Å; hydrogen bond O9-H···O7 2.11 Å	0.076
5	C1-C2-C4-C5 178°; C2-C4-C5-C6 -179°; C4-C5-C6-O7 60°; C5-C6-O7-H21 72°; C5-C6-C8-O9 -67°	0.084

CC(=O)CC[C@@H](O)[C@@H](O)N(C)C:

conformer	shape	relative energy (eV)
1	C1-C2-C4-C5 -174°; C2-C4-C5-C6 -91°; C4-C5-C6-O7 -59°; C5-C6-O7-H21 158°; C5-C6-C8-O9 63°; hydrogen bond O7-H···N10 2.14 Å; hydrogen bond O9-H···O3 1.95 Å	0.000
2	C1-C2-C4-C5 177°; C2-C4-C5-C6 -88°; C4-C5-C6-O7 -59°; C5-C6-O7-H21 159°; C5-C6-C8-O9 63°; hydrogen bond O7-H···N10 2.15 Å; hydrogen bond O9-H···O3 1.95 Å	0.000
3	C1-C2-C4-C5 -95°; C2-C4-C5-C6 -55°; C4-C5-C6-O7 175°; C5-C6-O7-H21 152°; C5-C6-C8-O9 67°; hydrogen bond O7-H···N10 2.05 Å; hydrogen bond O9-H···O3 1.93 Å	0.085
4	C1-C2-C4-C5 -169°; C2-C4-C5-C6 -85°; C4-C5-C6-O7 52°; C5-C6-O7-H21 25°; C5-C6-C8-O9 -171°; hydrogen bond O7-H···O3 1.91 Å; hydrogen bond O9-H···O7 2.05 Å	0.151
5	C1-C2-C4-C5 67°; C2-C4-C5-C6 54°; C4-C5-C6-O7 -73°; C5-C6-O7-H21 151°; C5-C6-C8-O9 63°; hydrogen bond O7-H···N10 2.09 Å	0.183

CC(=O)CC[C@@H](O)[C@@H](O)P(C)C:

conformer	shape	relative energy (eV)
1	C1-C2-C4-C5 -177°; C2-C4-C5-C6 -90°; C4-C5-C6-O7 -57°; C5-C6-O7-H21 172°; C5-C6-C8-O9 57°; hydrogen bond O9-H···O3 1.88 Å	0.000
2	C1-C2-C4-C5 -175°; C2-C4-C5-C6 90°; C4-C5-C6-O7 175°; C5-C6-O7-H21 78°; C5-C6-C8-O9 -53°; hydrogen bond O9-H···O3 1.87 Å	0.083
3	C1-C2-C4-C5 -179°; C2-C4-C5-C6 69°; C4-C5-C6-O7 99°; C5-C6-O7-H21 172°; C5-C6-C8-O9 55°; hydrogen bond O9-H···O3 1.97 Å	0.112
4	C1-C2-C4-C5 -174°; C2-C4-C5-C6 -84°; C4-C5-C6-O7 56°; C5-C6-O7-H21 22°; C5-C6-C8-O9 -179°; hydrogen bond O7-H···O3 1.92 Å; hydrogen bond O9-H···O7 2.13 Å	0.113
5	C1-C2-C4-C5 167°; C2-C4-C5-C6 79°; C4-C5-C6-O7 -28°; C5-C6-O7-H21 -51°; C5-C6-C8-O9 177°; hydrogen bond O7-H···O3 1.96 Å; hydrogen bond O9-H···O7 2.16 Å	0.133

CC(=O)CC[C@@H](O)[C@@H](O)c1ccccc1:

conformer	shape	relative energy (eV)
1	C1-C2-C4-C5 -178°; C2-C4-C5-C6 -90°; C4-C5-C6-O7 -59°; C5-C6-O7-H24 -179°; C5-C6-C8-O9 59°; hydrogen bond O9-H···O3 1.91 Å	0.000
2	C1-C2-C4-C5 -166°; C2-C4-C5-C6 -75°; C4-C5-C6-O7 81°; C5-C6-O7-H24 -31°; C5-C6-C8-O9 -63°; hydrogen bond O7-H···O3 1.81 Å; hydrogen bond O9-H···O7 2.19 Å	0.009
3	C1-C2-C4-C5 -176°; C2-C4-C5-C6 -84°; C4-C5-C6-O7 55°; C5-C6-O7-H24 29°; C5-C6-C8-O9 -177°; hydrogen bond O7-H···O3 1.98 Å; hydrogen bond O9-H···O7 2.11 Å	0.069
4	C1-C2-C4-C5 170°; C2-C4-C5-C6 80°; C4-C5-C6-O7 -36°; C5-C6-O7-H24 -42°; C5-C6-C8-O9 -178°; hydrogen bond O7-H···O3 1.93 Å; hydrogen bond O9-H···O7 2.08 Å	0.090
5	C1-C2-C4-C5 -175°; C2-C4-C5-C6 67°; C4-C5-C6-O7 56°; C5-C6-O7-H24 -164°; C5-C6-C8-O9 -65°; hydrogen bond O9-H···O7 2.20 Å	0.114

CC(=O)CC[C@@H](O)[C@H](O)c1ccccc1:

conformer	shape	relative energy (eV)
1	C1-C2-C4-C5 -175°; C2-C4-C5-C6 -84°; C4-C5-C6-O7 51°; C5-C6-O7-H24 30°; C5-C6-C8-O9 -175°; hydrogen bond O7-H···O3 1.96 Å; hydrogen bond O9-H···O7 2.11 Å	0.000
2	C1-C2-C4-C5 93°; C2-C4-C5-C6 51°; C4-C5-C6-O7 46°; C5-C6-O7-H24 -78°; C5-C6-C8-O9 -178°; hydrogen bond O7-H···O3 2.04 Å; hydrogen bond O9-H···O7 2.14 Å	0.018
3	C1-C2-C4-C5 -175°; C2-C4-C5-C6 -59°; C4-C5-C6-O7 -162°; C5-C6-O7-H24 -168°; C5-C6-C8-O9 -59°; hydrogen bond O9-H···O7 2.24 Å	0.108
4	C1-C2-C4-C5 174°; C2-C4-C5-C6 -59°; C4-C5-C6-O7 -163°; C5-C6-O7-H24 -168°; C5-C6-C8-O9 -59°; hydrogen bond O9-H···O7 2.24 Å	0.109
5	C1-C2-C4-C5 -171°; C2-C4-C5-C6 70°; C4-C5-C6-O7 61°; C5-C6-O7-H24 -180°; C5-C6-C8-O9 -54°	0.148

CC(=O)CC[C@@H](O)[C@@H](O)c1ccco1:

conformer	shape	relative energy (eV)
1	C1-C2-C4-C5 179°; C2-C4-C5-C6 68°; C4-C5-C6-O7 -77°; C5-C6-O7-H23 19°; C5-C6-C8-O9 -73°; hydrogen bond O7-H···O3 1.81 Å; hydrogen bond O9-H···O7 2.25 Å	0.000
2	C1-C2-C4-C5 178°; C2-C4-C5-C6 -82°; C4-C5-C6-O7 54°; C5-C6-O7-H23 34°; C5-C6-C8-O9 -176°; hydrogen bond O7-H···O3 2.04 Å; hydrogen bond O9-H···O7 2.09 Å	0.042
3	C1-C2-C4-C5 -171°; C2-C4-C5-C6 72°; C4-C5-C6-O7 63°; C5-C6-O7-H23 63°; C5-C6-C8-O9 -180°; hydrogen bond O9-H···O7 2.17 Å	0.087
4	C1-C2-C4-C5 170°; C2-C4-C5-C6 67°; C4-C5-C6-O7 -85°; C5-C6-O7-H23 40°; C5-C6-C8-O9 48°; hydrogen bond O7-H···O3 1.83 Å	0.094
5	C1-C2-C4-C5 176°; C2-C4-C5-C6 -174°; C4-C5-C6-O7 176°; C5-C6-O7-H23 58°; C5-C6-C8-O9 -175°; hydrogen bond O9-H···O7 2.13 Å	0.114